## Calculated isomers (isolated molecules, 298.15 K)

### C4H7BO3 (±0.4 kcal/mol)

isomer: ΔH relative to the lowest isomer listed (kcal/mol)
O=CCBCC(=O)O: 0.0
CC(=O)OCBC=O: 22.4
O=C(O)BC[C@H]1CO1: 31.1

### C6H6F4N4O2S (±0.7 kcal/mol)

NS(=O)(=O)c1nnncc1CC(F)(F)C(F)F: 0.0
NCCS(=O)(=O)c1nnnc(F)c1C(F)(F)F: 14.8

### C15H20N8O (±1 kcal/mol)

CC(C)c1cnc(O[C@H](N)[C@@H]2c3nn[nH]c3NC[C@H]2C#N)cc1N: 0.0
C=C(NC(=O)[C@H]1CC[C@@H]2Cc3n[nH]cc3[C@]2(CC)N1)c1nn[nH]n1: 18.2
Cc1cncnc1NN[C@H](Oc1[nH]cc2nnncc12)C(C)(C)C: 50.0

### C13H13NO (±0.2 kcal/mol)

Cc1ccc(CC(=O)/C=C/CC#N)cc1: 0.0
Cc1ccc(CC(=O)/C=C\CC#N)cc1: 1.5